Bonds broken and formed (computed, isolated molecules, 298.15 K, bond dissociation enthalpies in kcal/mol, machine-learned potential, ±0.5 kcal/mol)

C#Cc1coc(S)n1 + Br → Sc1nc(Br)co1 + C#C: ΔH 13.7 kcal/mol
  broken: C-C in C#Cc1coc(S)n1 144.9, Br-H in Br 87.2
  formed: C-Br in Sc1nc(Br)co1 85.2, C-H in C#C 133.2